Proton affinities of CC(C)CC(=O)ON=Cc1ccncc1 (calculated, isolated molecules, 298.15 K, from a machine-learned potential, ±3 kJ/mol):

{"ion_formed": "CC(C)CC(=O)ON=Cc1cc[nH+]cc1", "atom": "N", "proton_affinity_kj_per_mol": 939.0}
{"ion_formed": "CC(C)CC(=O)O[NH+]=Cc1ccncc1", "atom": "N", "proton_affinity_kj_per_mol": 876.2}
{"ion_formed": "CC(C)CC(=[OH+])ON=Cc1ccncc1", "atom": "O", "proton_affinity_kj_per_mol": 867.1}